Electron affinities of radicals (calculated, gas phase, 298.15 K, ±0.6 kcal/mol):

| radical | anion | electron affinity (kcal/mol) |
| --- | --- | --- |
| [NH]C(=O)C(CO)c1nnon1 | [NH-]C(=O)C(CO)c1nnon1 | 90.2 |
| NC(=O)[C](CO)c1nnon1 | NC(=O)[C-](CO)c1nnon1 | 66.6 |
| NC(=O)C(C[O])c1nnon1 | NC(=O)C(C[O-])c1nnon1 | 76.3 |
| [NH]C(=O)C(Cc1cnnnc1)c1nnns1 | [NH-]C(=O)C(Cc1cnnnc1)c1nnns1 | 100.5 |
| NC(=O)[C](Cc1cnnnc1)c1nnns1 | NC(=O)[C-](Cc1cnnnc1)c1nnns1 | 81.9 |
| [NH]C(=O)C(F)(F)c1nnc(CCO)nc1C=O | [NH-]C(=O)C(F)(F)c1nnc(CCO)nc1C=O | 96.1 |
| NC(=O)C(F)(F)c1nnc(CC[O])nc1C=O | NC(=O)C(F)(F)c1nnc(CC[O-])nc1C=O | 60.2 |
| [NH]C(=O)C(F)(F)c1nnn[nH]1 | [NH-]C(=O)C(F)(F)c1nnn[nH]1 | 103.2 |
| NC(=O)C(F)(F)C1=NN=N[N]1 | NC(=O)C(F)(F)c1nnn[n-]1 | 115.0 |
| [NH]C(=O)C(F)(F)c1noc2c(C=O)cnnc12 | [NH-]C(=O)C(F)(F)c1noc2c(C=O)cnnc12 | 91.4 |
| [NH]C(=O)C1(C(=O)Nc2cccc3ccccc23)CCCCC1 | [NH-]C(=O)C1(C(=O)Nc2cccc3ccccc23)CCCCC1 | 83.3 |
| NC(=O)C1(C(=O)[N]c2cccc3ccccc23)CCCCC1 | NC(=O)C1(C(=O)[N-]c2cccc3ccccc23)CCCCC1 | 70.3 |
| [NH]C(=O)C1(CC2CCCS2)CCCCC1 | [NH-]C(=O)C1(CC2CCCS2)CCCCC1 | 73.6 |
| [NH]C(=O)C1(Cl)CCCC(NS(=O)(=O)c2ncccn2)CC1CO | [NH-]C(=O)C1(Cl)CCCC(NS(=O)(=O)c2ncccn2)CC1CO | 85.9 |
| NC(=O)C1(Cl)CCCC([N]S(=O)(=O)c2ncccn2)CC1CO | NC(=O)C1(Cl)CCCC([N-]S(=O)(=O)c2ncccn2)CC1CO | 81.3 |
| [NH]C(=O)C1(Cl)CCCN1 | [NH-]C(=O)C1(Cl)CCCN1 | 75.6 |
| [NH]C(=O)C1(Cl)CCCc2c(C(=O)O)cccc21 | [NH-]C(=O)C1(Cl)CCCc2c(C(=O)O)cccc21 | 78.9 |
| NC(=O)C1(Cl)CCCc2c(C([O])=O)cccc21 | NC(=O)C1(Cl)CCCc2c(C(=O)[O-])cccc21 | 87.8 |